**Bond dissociation enthalpies of CC(=O)CC(=O)NCC1CC1, computed (gas phase, 298.15 K, ±0.02 eV)**

{"bond": "C-C", "radicals_formed": "acetyl radical (C[C]=O) + [CH2]C(=O)NCC1CC1", "bond_dissociation_enthalpy_ev": 3.521}
{"bond": "C-C", "radicals_formed": "[CH2]C(C)=O + O=[C]NCC1CC1", "bond_dissociation_enthalpy_ev": 3.592}
{"bond": "C-C", "radicals_formed": "methyl radical ([CH3]) + O=[C]CC(=O)NCC1CC1", "bond_dissociation_enthalpy_ev": 3.722}
{"bond": "C-H", "radicals_formed": "CC(=O)[CH]C(=O)NCC1CC1 + hydrogen atom ([H])", "bond_dissociation_enthalpy_ev": 3.934}
{"bond": "C-H", "radicals_formed": "CC(=O)CC(=O)N[CH]C1CC1 + hydrogen atom ([H])", "bond_dissociation_enthalpy_ev": 3.979}
{"bond": "C-C", "radicals_formed": "[CH2]NC(=O)CC(C)=O + [CH]1CC1", "bond_dissociation_enthalpy_ev": 3.993}
{"bond": "C-N", "radicals_formed": "CC(=O)CC([NH])=O + [CH2]C1CC1", "bond_dissociation_enthalpy_ev": 4.151}
{"bond": "C-H", "radicals_formed": "[CH2]C(=O)CC(=O)NCC1CC1 + hydrogen atom ([H])", "bond_dissociation_enthalpy_ev": 4.171}
{"bond": "C-N", "radicals_formed": "CC(=O)C[C]=O + [NH]CC1CC1", "bond_dissociation_enthalpy_ev": 4.303}
{"bond": "C-H", "radicals_formed": "CC(=O)CC(=O)NC[C]1CC1 + hydrogen atom ([H])", "bond_dissociation_enthalpy_ev": 4.633}
{"bond": "C-H", "radicals_formed": "CC(=O)CC(=O)NCC1[CH]C1 + hydrogen atom ([H])", "bond_dissociation_enthalpy_ev": 4.723}
{"bond": "N-H", "radicals_formed": "CC(=O)CC(=O)[N]CC1CC1 + hydrogen atom ([H])", "bond_dissociation_enthalpy_ev": 4.786}